Calculated positions (Å), relaxed molecules. Atoms in the order of the SMILES, hydrogens last

atom x y z
C1 -0.591 0.867 1.917
P2 -2.057 0.319 0.958
C3 -3.117 1.807 1.160
C4 -1.438 0.643 -0.719
C5 -2.030 -0.115 -1.880
C6 -0.644 -0.453 -1.426
C7 -0.376 -1.737 -0.748
C8 0.814 -2.115 -0.253
C9 2.020 -1.320 -0.222
C10 2.329 0.000 -0.400
C11 3.734 0.124 -0.178
C12 4.179 -1.121 0.120
O13 3.157 -2.011 0.103
H14 -0.257 1.861 1.614
H15 -0.833 0.886 2.979
H16 0.224 0.159 1.764
H17 -2.584 2.724 0.907
H18 -3.995 1.719 0.521
H19 -3.457 1.870 2.194
H20 -1.109 1.658 -0.927
H21 -2.148 0.405 -2.817
H22 -2.806 -0.833 -1.650
H23 0.166 -0.089 -2.044
H24 -1.204 -2.429 -0.654
H25 0.911 -3.102 0.181
H26 1.635 0.789 -0.626
H27 4.329 1.018 -0.229
H28 5.147 -1.520 0.360

Bonds of each atom but hydrogen, with their lengths:
C1: P2 1.836, H14 1.092, H15 1.089, H16 1.090
P2: C1 1.836, C3 1.838, C4 1.817
C3: P2 1.838, H17 1.090, H18 1.089, H19 1.090
C4: P2 1.817, C5 1.508, C6 1.527, H20 1.087
C5: C4 1.508, C6 1.497, H21 1.078, H22 1.082
C6: C4 1.527, C5 1.497, C7 1.477, H23 1.082
C7: C6 1.477, C8 1.343, H24 1.083
C8: C7 1.343, C9 1.445, H25 1.083
C9: C8 1.445, C10 1.367, O13 1.370
C10: C9 1.367, C11 1.428, H26 1.075
C11: C10 1.428, C12 1.355, H27 1.075
C12: C11 1.355, O13 1.355, H28 1.074
O13: C9 1.370, C12 1.355

Double bond: C7=C8
Aromatic bonds: C9:C10, C9:O13, C10:C11, C11:C12, C12:O13

SMILES: CP(C)[C@@H]1C[C@@H]1/C=C\c1ccco1

---

atom x y z
C1 -2.384 -3.000 0.216
C2 -1.514 -2.336 -0.285
C3 -0.450 -1.550 -0.889
C4 -0.591 -0.069 -0.649
O5 -1.426 0.490 -0.007
O6 0.402 0.582 -1.334
C7 0.720 1.892 -0.997
O8 0.976 2.663 -1.864
C9 0.808 2.208 0.483
C10 1.336 1.110 1.284
C11 1.769 0.192 1.932
H12 -3.155 -3.578 0.660
H13 0.524 -1.843 -0.493
H14 -0.404 -1.710 -1.966
H15 1.434 3.092 0.568
H16 -0.195 2.463 0.824
H17 2.150 -0.607 2.518

Bonds of each atom but hydrogen, with their lengths:
C1: C2 1.204, H12 1.061
C2: C1 1.204, C3 1.454
C3: C2 1.454, C4 1.507, H13 1.091, H14 1.090
C4: C3 1.507, O5 1.192, O6 1.371
O5: C4 1.192
O6: C4 1.371, C7 1.390
C7: O6 1.390, O8 1.188, C9 1.516
O8: C7 1.188
C9: C7 1.516, C10 1.458, H15 1.087, H16 1.090
C10: C9 1.458, C11 1.204
C11: C10 1.204, H17 1.062

Double bonds: C4=O5, C7=O8
Triple bonds: C1#C2, C10#C11

SMILES: C#CCC(=O)OC(=O)CC#C

---

atom x y z
C1 -2.784 2.242 -0.100
C2 -1.786 1.863 -0.662
C3 -0.557 1.408 -1.311
C4 0.600 1.363 -0.344
N5 1.768 0.597 -0.808
C6 0.988 0.103 0.325
N7 0.258 -1.096 0.081
C8 -0.783 -1.261 1.082
C9 1.152 -2.240 0.051
H10 -3.668 2.577 0.381
H11 -0.312 2.078 -2.136
H12 -0.697 0.410 -1.722
H13 0.787 2.281 0.200
H14 2.623 1.026 -0.477
H15 1.451 0.189 1.312
H16 -1.445 -0.397 1.067
H17 -1.365 -2.151 0.851
H18 -0.373 -1.371 2.097
H19 0.585 -3.134 -0.204
H20 1.913 -2.077 -0.708
H21 1.645 -2.410 1.021

Bonds of each atom but hydrogen, with their lengths:
C1: C2 1.206, H10 1.061
C2: C1 1.206, C3 1.462
C3: C2 1.462, C4 1.509, H11 1.091, H12 1.088
C4: C3 1.509, N5 1.472, C6 1.478, H13 1.083
N5: C4 1.472, C6 1.462, H14 1.012
C6: C4 1.478, N5 1.462, N7 1.425, H15 1.094
N7: C6 1.425, C8 1.454, C9 1.452
C8: N7 1.454, H16 1.089, H17 1.088, H18 1.100
C9: N7 1.452, H19 1.089, H20 1.087, H21 1.101

Triple bond: C1#C2

SMILES: C#CC[C@@H]1N[C@@H]1N(C)C

---

atom x y z
C1 -1.822 1.275 2.846
O2 -1.737 2.592 2.343
C3 -1.055 2.642 1.101
C4 0.414 2.394 1.259
C5 1.122 1.392 0.711
C6 0.610 0.347 -0.151
C7 1.402 -0.613 -0.665
C8 0.952 -1.677 -1.522
C9 1.618 -2.700 -2.132
C10 0.642 -3.441 -2.866
C11 -0.540 -2.815 -2.648
O12 -0.375 -1.740 -1.834
H13 -0.833 0.844 3.019
H14 -2.360 1.330 3.788
H15 -2.370 0.628 2.154
H16 -1.509 1.938 0.398
H17 -1.221 3.650 0.721
H18 0.929 3.099 1.902
H19 2.185 1.347 0.924
H20 -0.444 0.331 -0.393
H21 2.463 -0.617 -0.440
H22 2.674 -2.893 -2.060
H23 0.798 -4.316 -3.470
H24 -1.544 -3.000 -2.983

Bonds of each atom but hydrogen, with their lengths:
C1: O2 1.412, H13 1.093, H14 1.086, H15 1.094
O2: C1 1.412, C3 1.418
C3: O2 1.418, C4 1.498, H16 1.094, H17 1.090
C4: C3 1.498, C5 1.344, H18 1.084
C5: C4 1.344, C6 1.448, H19 1.085
C6: C5 1.448, C7 1.346, H20 1.082
C7: C6 1.346, C8 1.438, H21 1.085
C8: C7 1.438, C9 1.365, O12 1.365
C9: C8 1.365, C10 1.428, H22 1.076
C10: C9 1.428, C11 1.355, H23 1.075
C11: C10 1.355, O12 1.358, H24 1.074
O12: C8 1.365, C11 1.358

Double bonds: C4=C5, C6=C7
Aromatic bonds: C8:C9, C8:O12, C9:C10, C10:C11, C11:O12

SMILES: COC/C=C\C=C\c1ccco1

---

atom x y z
C1 -1.692 2.134 1.604
C2 -1.849 2.333 0.105
C3 -1.375 1.185 -0.737
C4 -0.886 0.029 -0.278
C5 -0.401 -1.055 -1.151
C6 -0.449 -2.490 -0.687
C7 0.879 -1.815 -0.839
C8 1.739 -1.521 0.365
C9 2.693 -0.354 0.158
O10 2.057 0.911 0.207
H11 -2.037 3.014 2.143
H12 -2.273 1.280 1.952
H13 -0.648 1.965 1.868
H14 -2.896 2.532 -0.135
H15 -1.304 3.229 -0.202
H16 -1.440 1.324 -1.813
H17 -0.813 -0.133 0.791
H18 -0.586 -0.894 -2.206
H19 -0.799 -2.656 0.322
H20 -0.740 -3.246 -1.401
H21 1.444 -2.095 -1.720
H22 2.329 -2.413 0.590
H23 1.122 -1.321 1.243
H24 3.225 -0.483 -0.792
H25 3.438 -0.338 0.952
H26 1.265 0.879 -0.338

Bonds of each atom but hydrogen, with their lengths:
C1: C2 1.520, H11 1.088, H12 1.090, H13 1.090
C2: C1 1.520, C3 1.501, H14 1.092, H15 1.093
C3: C2 1.501, C4 1.336, H16 1.087
C4: C3 1.336, C5 1.474, H17 1.084
C5: C4 1.474, C6 1.509, C7 1.521, H18 1.083
C6: C5 1.509, C7 1.497, H19 1.081, H20 1.080
C7: C5 1.521, C6 1.497, C8 1.509, H21 1.083
C8: C7 1.509, C9 1.521, H22 1.093, H23 1.092
C9: C8 1.521, O10 1.417, H24 1.096, H25 1.089
O10: C9 1.417, H26 0.962

Double bond: C3=C4

SMILES: CC/C=C/[C@@H]1C[C@@H]1CCO

---

atom x y z
C1 1.470 2.816 -1.414
S2 -0.242 2.324 -1.291
O3 -0.361 1.065 -2.089
C4 -0.305 1.850 0.463
C5 0.610 0.688 0.822
O6 1.810 0.849 0.827
C7 -0.016 -0.636 1.184
C8 -0.565 -1.391 -0.032
O9 -1.687 -0.744 -0.585
C10 -1.049 -2.786 0.369
C11 0.006 -3.609 0.952
N12 0.861 -4.234 1.417
H13 1.645 3.664 -0.754
H14 2.114 1.982 -1.152
H15 1.609 3.112 -2.452
H16 -0.008 2.736 1.026
H17 -1.352 1.621 0.650
H18 -0.846 -0.472 1.876
H19 0.756 -1.229 1.674
H20 0.228 -1.491 -0.778
H21 -1.363 -0.144 -1.278
H22 -1.865 -2.688 1.085
H23 -1.445 -3.282 -0.516

Bonds of each atom but hydrogen, with their lengths:
C1: S2 1.786, H13 1.089, H14 1.086, H15 1.088
S2: C1 1.786, O3 1.495, C4 1.818
O3: S2 1.495
C4: S2 1.818, C5 1.522, H16 1.091, H17 1.088
C5: C4 1.522, O6 1.211, C7 1.509
O6: C5 1.211
C7: C5 1.509, C8 1.533, H18 1.093, H19 1.090
C8: C7 1.533, O9 1.408, C10 1.530, H20 1.093
O9: C8 1.408, H21 0.972
C10: C8 1.530, C11 1.460, H22 1.090, H23 1.089
C11: C10 1.460, N12 1.157
N12: C11 1.157

Double bonds: S2=O3, C5=O6
Triple bond: C11#N12

SMILES: C[S@@](=O)CC(=O)C[C@H](O)CC#N